Deprotonation enthalpies (calculated, gas phase, 298.15 K, machine-learned potential, ±0.02 eV)

CC(=O)c1cnc(C#N)nc1

ion formed,atom,deprotonation enthalpy (eV)
[CH2-]C(=O)c1cnc(C#N)nc1,C,14.845

CC(=O)c1cnc(C(C)=O)nc1

ion formed,atom,deprotonation enthalpy (eV)
[CH2-]C(=O)c1cnc(C(C)=O)nc1,C,15.066
[CH2-]C(=O)c1ncc(C(C)=O)cn1,C,15.470

CC(=O)c1cnc(C(C)C)nc1

ion formed,atom,deprotonation enthalpy (eV)
[CH2-]C(=O)c1cnc(C(C)C)nc1,C,15.365

CC(=O)c1cnc(C(N)=O)nc1

ion formed,atom,deprotonation enthalpy (eV)
[CH2-]C(=O)c1cnc(C(N)=O)nc1,C,15.072
CC(=O)c1cnc(C([NH-])=O)nc1,N,15.515

CC(=O)c1cnc(C)nc1

ion formed,atom,deprotonation enthalpy (eV)
[CH2-]C(=O)c1cnc(C)nc1,C,15.381

CC(=O)c1cnc(C=O)nc1

ion formed,atom,deprotonation enthalpy (eV)
[CH2-]C(=O)c1cnc(C=O)nc1,C,14.999